Conformers of C#C/C(Cc1ccc(F)cc1)=N\O, calculated (gas phase, atoms numbered as in the SMILES, hydrogens last, ±0.1 kcal/mol)

{"conformer": "1", "shape": "C2-C3-C4-C5 66°; C3-C4-C5-C6 66°; C3-N12-O13-H21 179°", "delta_e_kcal_per_mol": 0.00}
{"conformer": "2", "shape": "C2-C3-C4-C5 67°; C3-C4-C5-C6 -106°; C3-N12-O13-H21 179°", "delta_e_kcal_per_mol": 0.01}
{"conformer": "3", "shape": "C2-C3-C4-C5 63°; C3-C4-C5-C6 -121°; C3-N12-O13-H21 179°", "delta_e_kcal_per_mol": 0.05}